Calculated positions (Å) and forces (eV/Å, ±0.009), one bond to hydrogen stretched or pressed. Atoms in the order of the SMILES, hydrogens last

molecule	bond	relaxed length (Å)	length (Å)	force on H, away from its neighbour (eV/Å)	energy above the relaxed shape (eV)
CC(=O)NCCC(=O)O	C1–H11	1.089	1.197	-2.679	0.162
C=CCOC[C@@H]1CO1	C7–H18	1.082	0.995	3.861	0.153
C=CC[C@@H](CN)CCl	C3–H12	1.094	1.423	-4.275	0.959
COCCOC	C1–H9	1.086	1.412	-4.581	1.011

CC(=O)NCCC(=O)O

atom	x (Å)	y (Å)	z (Å)	Fx (eV/Å)	Fy (eV/Å)	Fz (eV/Å)
C1	0.020	-1.547	2.400	1.550	1.617	0.821
C2	-0.178	-1.462	0.907	0.131	0.123	-0.010
O3	-1.051	-2.092	0.332	-0.017	-0.024	0.036
N4	0.699	-0.667	0.239	-0.016	-0.014	0.009
C5	0.553	-0.445	-1.182	-0.003	0.020	-0.010
C6	-0.475	0.629	-1.497	0.022	0.019	-0.007
C7	-0.061	1.969	-0.959	-0.009	-0.015	0.006
O8	0.956	2.197	-0.353	0.001	0.003	-0.006
O9	-0.969	2.924	-1.230	-0.004	-0.007	-0.012
H10	-0.941	-1.408	2.886	0.051	0.070	0.037
H11	0.803	-0.742	2.815	-1.753	-1.809	-0.911
H12	0.376	-2.546	2.643	0.073	0.050	0.034
H13	1.270	-0.022	0.755	-0.014	-0.018	-0.003
H14	0.238	-1.383	-1.632	-0.004	-0.014	-0.008
H15	1.524	-0.167	-1.586	-0.005	-0.004	0.007
H16	-1.442	0.365	-1.069	-0.004	0.000	-0.002
H17	-0.624	0.729	-2.573	-0.005	-0.004	0.011
H18	-0.625	3.744	-0.855	0.003	0.008	0.009

C=CCOC[C@@H]1CO1

atom	x (Å)	y (Å)	z (Å)	Fx (eV/Å)	Fy (eV/Å)	Fz (eV/Å)
C1	-3.125	-0.407	0.851	0.039	-0.008	0.002
C2	-2.511	0.463	0.053	0.009	-0.012	0.015
C3	-1.031	0.616	-0.063	-0.001	-0.006	-0.013
O4	-0.379	-0.290	0.803	-0.007	-0.024	0.002
C5	1.023	-0.159	0.773	0.016	0.012	-0.005
C6	1.627	-0.600	-0.527	-0.021	0.045	0.000
C7	2.935	-0.105	-0.948	-2.036	2.099	2.293
O8	1.743	0.397	-1.552	-0.084	0.000	-0.010
H9	-2.558	-1.071	1.486	-0.010	0.008	-0.006
H10	-4.202	-0.469	0.876	-0.025	0.008	0.003
H11	-3.088	1.123	-0.583	-0.011	0.008	-0.006
H12	-0.723	0.451	-1.100	-0.005	0.001	-0.008
H13	-0.739	1.644	0.189	0.000	0.015	0.005
H14	1.398	-0.791	1.578	-0.004	-0.004	0.000
H15	1.324	0.877	0.967	0.005	0.005	-0.002
H16	1.297	-1.567	-0.892	0.005	0.002	-0.001
H17	3.459	0.603	-0.318	-0.052	0.032	0.048
H18	3.504	-0.666	-1.541	2.182	-2.182	-2.320

C=CC[C@@H](CN)CCl

atom	x (Å)	y (Å)	z (Å)	Fx (eV/Å)	Fy (eV/Å)	Fz (eV/Å)
C1	1.972	-1.370	1.968	-0.075	-0.038	0.026
C2	1.780	-1.085	0.680	-0.011	-0.161	-0.356
C3	0.447	-1.107	0.003	0.248	-1.985	-2.588
C4	0.010	0.269	-0.508	0.032	-0.278	-0.308
C5	-1.260	0.141	-1.343	-0.029	0.030	-0.056
N6	-1.748	1.450	-1.774	-0.010	0.019	0.039
C7	-0.134	1.281	0.612	0.007	-0.060	0.093
Cl8	-1.486	0.876	1.725	-0.001	0.000	0.007
H9	1.143	-1.650	2.605	0.011	-0.017	0.001
H10	2.956	-1.339	2.412	-0.013	0.041	-0.005
H11	2.632	-0.802	0.069	-0.031	0.007	0.015
H12	0.494	-1.993	-1.109	-0.163	2.646	3.354
H13	-0.308	-1.492	0.690	-0.005	-0.197	-0.220
H14	0.794	0.677	-1.156	0.002	0.003	0.004
H15	-2.000	-0.428	-0.770	0.003	-0.004	0.004
H16	-1.023	-0.444	-2.232	0.020	0.004	0.027
H17	-2.279	1.881	-1.027	0.001	0.003	-0.013
H18	-2.389	1.344	-2.548	0.007	-0.010	0.003
H19	-0.350	2.269	0.219	0.004	-0.008	-0.033
H20	0.760	1.318	1.228	0.001	0.005	0.006

COCCOC

atom	x (Å)	y (Å)	z (Å)	Fx (eV/Å)	Fy (eV/Å)	Fz (eV/Å)
C1	-0.551	1.967	-2.139	2.246	2.516	-1.441
O2	0.247	1.327	-1.173	0.081	0.318	-0.274
C3	-0.467	0.318	-0.499	-0.104	-0.036	-0.016
C4	0.467	-0.310	0.506	0.046	-0.010	-0.036
O5	-0.252	-1.312	1.184	-0.005	-0.001	0.000
C6	0.551	-1.971	2.135	-0.037	-0.023	0.004
H7	-0.894	1.258	-2.898	0.202	0.168	-0.149
H8	-1.426	2.437	-1.679	0.180	0.232	-0.085
H9	0.242	2.960	-2.754	-2.605	-3.212	1.971
H10	-0.821	-0.444	-1.203	-0.004	-0.004	0.006
H11	-1.339	0.735	0.015	-0.011	-0.001	0.006
H12	1.336	-0.737	-0.010	-0.017	0.014	0.006
H13	0.831	0.452	1.203	-0.005	0.010	0.014
H14	1.416	-2.443	1.660	0.006	-0.003	0.001
H15	-0.063	-2.736	2.603	0.020	0.024	-0.010
H16	0.907	-1.276	2.901	0.006	0.007	0.001